# Enthalpies of isomers of C5H10N2O4, calculated (isolated molecules, 298.15 K, machine-learned potential, ±0.9 kJ/mol)

isomer,relative enthalpy (kJ/mol)
COC/C(=N\C[N+](=O)[O-])OC,0.0
COC/C(=N/C[N+](=O)[O-])OC,16.0